## Bond lengths and angles, computed (isolated molecules, atoms numbered as in the SMILES, hydrogens last)

### CO/C=C\C=C/c1ccc(OC)cc1

| bond | length (Å) |
| --- | --- |
| C1-O2 | 1.417 |
| O2-C3 | 1.357 |
| C3=C4 | 1.341 |
| C4-C5 | 1.449 |
| C5=C6 | 1.348 |
| C6-C7 | 1.468 |
| C7:C8 | 1.394 |
| C8:C9 | 1.394 |
| C9:C10 | 1.391 |
| C10-O11 | 1.360 |
| O11-C12 | 1.413 |
| C10:C13 | 1.396 |
| C13:C14 | 1.382 |
| C14:C7 | 1.403 |

| angle | value (degrees) |
| --- | --- |
| C1-O2-C3 | 114.1 |
| O2-C3-C4 | 122.1 |
| C3-C4-C5 | 123.3 |
| C4-C5-C6 | 126.7 |
| C5-C6-C7 | 127.6 |
| C6-C7-C8 | 123.0 |
| C6-C7-C14 | 119.5 |
| C8-C7-C14 | 117.5 |
| C7-C8-C9 | 121.7 |
| C8-C9-C10 | 119.6 |
| C9-C10-O11 | 124.6 |
| C9-C10-C13 | 119.6 |
| O11-C10-C13 | 115.8 |
| C10-O11-C12 | 116.9 |

### CO/C=C\C=C\c1ccc(OC)cc1

| bond | length (Å) |
| --- | --- |
| C1-O2 | 1.417 |
| O2-C3 | 1.358 |
| C3=C4 | 1.342 |
| C4-C5 | 1.445 |
| C5=C6 | 1.346 |
| C6-C7 | 1.461 |
| C7:C8 | 1.393 |
| C8:C9 | 1.394 |
| C9:C10 | 1.389 |
| C10-O11 | 1.360 |
| O11-C12 | 1.413 |
| C10:C13 | 1.399 |
| C13:C14 | 1.380 |
| C14:C7 | 1.405 |

| angle | value (degrees) |
| --- | --- |
| C1-O2-C3 | 113.9 |
| O2-C3-C4 | 122.0 |
| C3-C4-C5 | 124.3 |
| C4-C5-C6 | 122.8 |
| C5-C6-C7 | 126.8 |
| C6-C7-C8 | 119.3 |
| C6-C7-C14 | 123.3 |
| C8-C7-C14 | 117.4 |
| C7-C8-C9 | 122.1 |
| C8-C9-C10 | 119.3 |
| C9-C10-O11 | 124.7 |
| C9-C10-C13 | 119.6 |
| O11-C10-C13 | 115.8 |
| C10-O11-C12 | 116.8 |

### O/N=C(\Cc1cccs1)B(O)O

| bond | length (Å) |
| --- | --- |
| O1-N2 | 1.398 |
| N2=C3 | 1.283 |
| C3-C4 | 1.507 |
| C4-C5 | 1.502 |
| C5:C6 | 1.368 |
| C6:C7 | 1.422 |
| C7:C8 | 1.365 |
| C8:S9 | 1.713 |
| C3-B10 | 1.574 |
| B10-O11 | 1.358 |
| B10-O12 | 1.356 |
| S9:C5 | 1.722 |

| angle | value (degrees) |
| --- | --- |
| O1-N2-C3 | 112.7 |
| N2-C3-C4 | 124.1 |
| N2-C3-B10 | 113.3 |
| C4-C3-B10 | 122.6 |
| C3-C4-C5 | 110.8 |
| C4-C5-C6 | 127.1 |
| C4-C5-S9 | 122.1 |
| C6-C5-S9 | 110.8 |
| C5-C6-C7 | 113.1 |
| C6-C7-C8 | 112.3 |
| C7-C8-S9 | 111.7 |
| C8-S9-C5 | 92.2 |
| C3-B10-O11 | 117.8 |
| C3-B10-O12 | 121.5 |

### N#CC[SiH2][N+](=O)[O-]

| bond | length (Å) |
| --- | --- |
| N1#C2 | 1.157 |
| C2-C3 | 1.456 |
| C3-Si4 | 1.870 |
| Si4-N5 | 1.841 |
| N5=O6 | 1.230 |
| N5-O7 | 1.230 |

| angle | value (degrees) |
| --- | --- |
| N1-C2-C3 | 176.4 |
| C2-C3-Si4 | 109.4 |
| C3-Si4-N5 | 105.5 |
| Si4-N5-O6 | 115.2 |
| Si4-N5-O7 | 120.0 |
| O6-N5-O7 | 124.8 |

### C#CC(=O)c1nsc(B(OC=O)OCOC(F)F)c1Cl

| bond | length (Å) |
| --- | --- |
| C1#C2 | 1.205 |
| C2-C3 | 1.452 |
| C3=O4 | 1.212 |
| C3-C5 | 1.489 |
| C5:N6 | 1.323 |
| N6:S7 | 1.627 |
| S7:C8 | 1.704 |
| C8-B9 | 1.563 |
| B9-O10 | 1.374 |
| O10-C11 | 1.370 |
| C11=O12 | 1.188 |
| B9-O13 | 1.353 |
| O13-C14 | 1.405 |
| C14-O15 | 1.413 |
| O15-C16 | 1.355 |
| C16-F17 | 1.350 |
| C16-F18 | 1.359 |
| C8:C19 | 1.378 |
| C19-Cl20 | 1.715 |
| C19:C5 | 1.426 |

| angle | value (degrees) |
| --- | --- |
| C1-C2-C3 | 177.4 |
| C2-C3-O4 | 121.8 |
| C2-C3-C5 | 115.9 |
| O4-C3-C5 | 122.3 |
| C3-C5-N6 | 118.6 |
| C3-C5-C19 | 126.8 |
| N6-C5-C19 | 114.6 |
| C5-N6-S7 | 109.9 |
| N6-S7-C8 | 96.7 |
| S7-C8-B9 | 122.0 |
| S7-C8-C19 | 106.9 |
| B9-C8-C19 | 131.1 |
| C8-B9-O10 | 115.5 |
| C8-B9-O13 | 125.3 |

### NC[C@@H](CO)[C@@H]1C[C@@H]2C[C@@H]2COC[C@@H]1CN

| bond | length (Å) |
| --- | --- |
| N1-C2 | 1.471 |
| C2-C3 | 1.530 |
| C3-C4 | 1.532 |
| C4-O5 | 1.414 |
| C3-C6 | 1.538 |
| C6-C7 | 1.546 |
| C7-C8 | 1.507 |
| C8-C9 | 1.498 |
| C9-C10 | 1.514 |
| C10-C11 | 1.506 |
| C11-O12 | 1.426 |
| O12-C13 | 1.415 |
| C13-C14 | 1.536 |
| C14-C15 | 1.532 |
| C15-N16 | 1.462 |
| C14-C6 | 1.537 |
| C10-C8 | 1.504 |

| angle | value (degrees) |
| --- | --- |
| N1-C2-C3 | 111.2 |
| C2-C3-C4 | 109.9 |
| C2-C3-C6 | 112.9 |
| C4-C3-C6 | 111.7 |
| C3-C4-O5 | 113.7 |
| C3-C6-C7 | 112.0 |
| C3-C6-C14 | 113.7 |
| C7-C6-C14 | 112.4 |
| C6-C7-C8 | 110.1 |
| C7-C8-C9 | 122.9 |
| C7-C8-C10 | 119.0 |
| C9-C8-C10 | 60.6 |
| C8-C9-C10 | 59.9 |
| C9-C10-C11 | 118.4 |